Bond lengths and angles of C[Si](C)(C)/C=C/C=C\C(F)F (calculated, isolated molecules, atoms numbered as in the SMILES, hydrogens last):

bond	length (Å)
C1-Si2	1.867
Si2-C3	1.867
Si2-C4	1.867
Si2-C5	1.865
C5=C6	1.346
C6-C7	1.456
C7=C8	1.341
C8-C9	1.485
C9-F10	1.363
C9-F11	1.363

angle	value (degrees)
C1-Si2-C3	110.3
C1-Si2-C4	110.2
C1-Si2-C5	109.0
C3-Si2-C4	109.5
C3-Si2-C5	108.9
C4-Si2-C5	108.8
Si2-C5-C6	124.6
C5-C6-C7	122.9
C6-C7-C8	127.1
C7-C8-C9	125.2
C8-C9-F10	109.8
C8-C9-F11	109.8
F10-C9-F11	106.3